**Calculated tautomers (gas phase, 298.15 K, ±0.5 kcal/mol)**

| tautomer A | tautomer B | ΔH (A to B) (kcal/mol) | ΔG (A to B) (kcal/mol) | B at equilibrium (%) |
| --- | --- | --- | --- | --- |
| O=Cc1ccc2[nH]c(CO)nc2c1 | O=Cc1ccc2nc(CO)[nH]c2c1 | 0.0 | -0.2 | 56 |
| O=CC1C=CC2=NC(CO)=NC2=C1 | O=Cc1ccc2nc(CO)[nH]c2c1 | -37.1 | -37.0 | >99 |
| OC=c1ccc2c(c1)N=C(CO)N=2 | O=Cc1ccc2nc(CO)[nH]c2c1 | -28.7 | -29.1 | >99 |
| O=Cc1ccc2[nH]c(Cl)nc2c1 | O=Cc1ccc2nc(Cl)[nH]c2c1 | -0.1 | -0.1 | 53 |
| OC=c1ccc2c(c1)N=C(Cl)N=2 | O=Cc1ccc2nc(Cl)[nH]c2c1 | -27.9 | -28.0 | >99 |
| O=CC1C=CC2=NC(Cl)=NC2=C1 | O=Cc1ccc2nc(Cl)[nH]c2c1 | -36.3 | -35.6 | >99 |
| OC=c1ccc2c(c1)N=C(F)N=2 | O=Cc1ccc2nc(F)[nH]c2c1 | -25.5 | -25.6 | >99 |
| O=Cc1ccc2[nH]c(F)nc2c1 | O=Cc1ccc2nc(F)[nH]c2c1 | -0.2 | -0.2 | 60 |
| O=CC1C=CC2=NC(F)=NC2=C1 | O=Cc1ccc2nc(F)[nH]c2c1 | -33.9 | -33.2 | >99 |
| O=CC1C=CC2=NC=NC2=C1 | O=Cc1ccc2nc[nH]c2c1 | -38.5 | -37.6 | >99 |
| OC=c1ccc2c(c1)N=CN=2 | O=Cc1ccc2nc[nH]c2c1 | -30.7 | -30.7 | >99 |
| O=Cc1ccc2[nH]cnc2c1 | O=Cc1ccc2nc[nH]c2c1 | 0.1 | 0.1 | 48 |
| OC=C1N=c2ccc(C(F)(F)F)cc2=N1 | O=Cc1nc2ccc(C(F)(F)F)cc2[nH]1 | -23.9 | -24.1 | >99 |
| O=CC1N=c2ccc(C(F)(F)F)cc2=N1 | O=Cc1nc2ccc(C(F)(F)F)cc2[nH]1 | -37.3 | -36.7 | >99 |
| O=Cc1nc2cc(C(F)(F)F)ccc2[nH]1 | O=Cc1nc2ccc(C(F)(F)F)cc2[nH]1 | 0.2 | 0.2 | 41 |
| O=Cc1nc2cc(C3CC3)ccc2[nH]1 | O=Cc1nc2ccc(C3CC3)cc2[nH]1 | -0.5 | -0.3 | 63 |
| OC=C1N=c2ccc(C3CC3)cc2=N1 | O=Cc1nc2ccc(C3CC3)cc2[nH]1 | -23.5 | -23.8 | >99 |
| O=CC1N=c2ccc(C3CC3)cc2=N1 | O=Cc1nc2ccc(C3CC3)cc2[nH]1 | -34.6 | -34.1 | >99 |
| O=CC1=NC2=CC=C(O)CC2=N1 | O=Cc1nc2ccc(O)cc2[nH]1 | -33.5 | -32.9 | >99 |
| OC=C1N=c2ccc(O)cc2=N1 | O=Cc1nc2ccc(O)cc2[nH]1 | -22.1 | -22.4 | >99 |
| O=Cc1nc2c([nH]1)=CC(=O)CC=2 | O=Cc1nc2ccc(O)cc2[nH]1 | -22.7 | -21.8 | >99 |
| O=C1C=CC2=NC(=CO)N=C2C1 | O=Cc1nc2ccc(O)cc2[nH]1 | -24.7 | -24.3 | >99 |
| O=Cc1nc2c([nH]1)CC(=S)C=C2 | O=Cc1nc2ccc(S)cc2[nH]1 | -19.0 | -19.6 | >99 |
| O=CC1=NC2=CCC(=S)CC2=N1 | O=Cc1nc2ccc(S)cc2[nH]1 | -42.3 | -42.6 | >99 |
| OC=C1N=C2C=CC(=S)CC2=N1 | O=Cc1nc2ccc(S)cc2[nH]1 | -31.7 | -32.5 | >99 |
| O=Cc1nc2c([nH]1)=CCC(=S)C=2 | O=Cc1nc2ccc(S)cc2[nH]1 | -31.3 | -31.6 | >99 |